**Conformers (computed, isolated molecules, atoms numbered as in the SMILES, hydrogens last, from a machine-learned potential, ±0.1 kcal/mol)**

Fc1ccc(/C=C/C=C/Cl)cc1

| conformer | shape | ΔE (kcal/mol) |
| --- | --- | --- |
| 1 | C4-C5-C6-C7 -1°; C6-C7-C8-C9 180° | 0.00 |
| 2 | C4-C5-C6-C7 165°; C6-C7-C8-C9 -34° | 3.08 |

Fc1ccc(/C=C/C=C\Cl)cc1

| conformer | shape | ΔE (kcal/mol) |
| --- | --- | --- |
| 1 | C4-C5-C6-C7 180°; C6-C7-C8-C9 180° | 0.00 |
| 2 | C4-C5-C6-C7 -14°; C6-C7-C8-C9 -16° | 3.99 |